Bond strengths, calculated (isolated molecules, 298.15 K, machine-learned potential, ±0.4 kcal/mol)

C=COCC=CS(C)=O:

bond: radicals formed | bond dissociation enthalpy (kcal/mol)
C-O: vinyl radical, [CH]=C + CS(=O)C=CC[O] | 101.1
C-O: C=C[O] + [CH2]C=CS(C)=O | 51.0
C-C: [CH2]OC=C + [CH]=CS(C)=O | 99.7
C-S: [CH]=CCOC=C + C[S]=O | 66.1
C-S: C=COCC=C[S]=O + methyl radical, [CH3] | 51.3
C-H: [CH]=COCC=CS(C)=O + hydrogen atom, [H] | 112.9
C-H: C=[C]OCC=CS(C)=O + hydrogen atom, [H] | 110.2
C-H: C=CO[CH]C=CS(C)=O + hydrogen atom, [H] | 82.1
C-H: C=COC[C]=CS(C)=O + hydrogen atom, [H] | 109.7
C-H: C=COCC=[C]S(C)=O + hydrogen atom, [H] | 110.6
C-H: [CH2]S(=O)C=CCOC=C + hydrogen atom, [H] | 102.3

C=COCC=C[N+](=O)[O-]:

C-O: vinyl radical, [CH]=C + [O]CC=C[N+](=O)[O-] | 101.7
C-O: C=C[O] + [CH2]C=C[N+](=O)[O-] | 49.3
C-C: [CH2]OC=C + [CH]=C[N+](=O)[O-] | 102.5
C-H: [CH]=COCC=C[N+](=O)[O-] + hydrogen atom, [H] | 112.8
C-H: C=[C]OCC=C[N+](=O)[O-] + hydrogen atom, [H] | 110.5
C-H: C=CO[CH]C=C[N+](=O)[O-] + hydrogen atom, [H] | 79.9
C-H: C=COC[C]=C[N+](=O)[O-] + hydrogen atom, [H] | 112.3
C-H: C=COCC=[C][N+](=O)[O-] + hydrogen atom, [H] | 117.8
C-N: [CH]=CCOC=C + O=[N+][O-] | 72.3

CC(=O)OC=CN:

C-C: methyl radical, [CH3] + NC=CO[C]=O | 94.3
C-O: acetyl radical, C[C]=O + NC=C[O] | 61.9
C-O: CC([O])=O + [CH]=CN | 101.2
C-N: [CH]=COC(C)=O + amino radical, [NH2] | 104.3
C-H: [CH2]C(=O)OC=CN + hydrogen atom, [H] | 98.1
C-H: CC(=O)O[C]=CN + hydrogen atom, [H] | 116.1
C-H: CC(=O)OC=[C]N + hydrogen atom, [H] | 108.0
N-H: CC(=O)OC=C[NH] + hydrogen atom, [H] | 86.7

CC(C)(C)C=CN:

C-C: methyl radical, [CH3] + C[C](C)C=CN | 71.9
C-C: tert-butyl radical, C[C](C)C + [CH]=CN | 98.0
C-N: [CH]=CC(C)(C)C + amino radical, [NH2] | 100.5
C-H: [CH2]C(C)(C)C=CN + hydrogen atom, [H] | 102.5
C-H: CC(C)(C)[C]=CN + hydrogen atom, [H] | 109.6
C-H: CC(C)(C)C=[C]N + hydrogen atom, [H] | 105.8
N-H: CC(C)(C)C=C[NH] + hydrogen atom, [H] | 87.0

COCC=CN:

C-O: methyl radical, [CH3] + NC=CC[O] | 82.6
C-O: methoxy radical, C[O] + [CH2]C=CN | 69.1
C-C: [CH2]OC + [CH]=CN | 99.7
C-N: [CH]=CCOC + amino radical, [NH2] | 103.7
C-H: [CH2]OCC=CN + hydrogen atom, [H] | 96.9
C-H: CO[CH]C=CN + hydrogen atom, [H] | 80.3
C-H: COC[C]=CN + hydrogen atom, [H] | 112.3
C-H: COCC=[C]N + hydrogen atom, [H] | 108.1
N-H: COCC=C[NH] + hydrogen atom, [H] | 89.0

CP(C)C=CN:

C-P: methyl radical, [CH3] + C[P]C=CN | 68.4
C-P: C[P]C + [CH]=CN | 88.2
C-N: [CH]=CP(C)C + amino radical, [NH2] | 103.2
C-H: [CH2]P(C)C=CN + hydrogen atom, [H] | 97.3
C-H: CP(C)[C]=CN + hydrogen atom, [H] | 103.4
C-H: CP(C)C=[C]N + hydrogen atom, [H] | 106.8
N-H: CP(C)C=C[NH] + hydrogen atom, [H] | 87.6

NC=CC(N)=O:

C-N: amino radical, [NH2] + [CH]=CC(N)=O | 110.4
C-C: [CH]=CN + N[C]=O | 108.7
C-N: NC=C[C]=O + amino radical, [NH2] | 98.9
N-H: [NH]C=CC(N)=O + hydrogen atom, [H] | 93.3
C-H: N[C]=CC(N)=O + hydrogen atom, [H] | 109.4
C-H: NC=[C]C(N)=O + hydrogen atom, [H] | 114.6
N-H: [NH]C(=O)C=CN + hydrogen atom, [H] | 109.8

NC=CC1CCC1:

C-N: amino radical, [NH2] + [CH]=CC1CCC1 | 101.6
C-C: [CH]=CN + [CH]1CCC1 | 102.8
N-H: [NH]C=CC1CCC1 + hydrogen atom, [H] | 86.2
C-H: N[C]=CC1CCC1 + hydrogen atom, [H] | 106.6
C-H: NC=[C]C1CCC1 + hydrogen atom, [H] | 109.6
C-H: NC=C[C]1CCC1 + hydrogen atom, [H] | 83.2
C-H: NC=CC1[CH]CC1 + hydrogen atom, [H] | 100.5
C-H: NC=CC1C[CH]C1 + hydrogen atom, [H] | 100.5